## Isomers, computed (isolated molecules, 298.15 K, ±0.3 kcal/mol)

### C9H15BO6

isomer: enthalpy above the lowest of these (kcal/mol)
- COC(=O)[C@@]12CCO[C@@H]1C[C@@H](B(O)O)CO2: 0.0
- COC(=O)[C@@]12CCO[C@@H]1C[C@H](B(O)O)CO2: 0.2
- COC(=O)[C@@]12CCO[C@H]1C[C@@H](B(O)O)CO2: 4.1
- COC(=O)[C@@]12CCO[C@H]1C[C@H](B(O)O)CO2: 4.9

### C7H8N2O3S

- NS(=O)(=O)c1cccc(/C=N/O)c1: 0.0
- NS(=O)(=O)c1cccc(/C=N\O)c1: 2.2

### C16H16N2O2S

- N#C[C@@H]1C[C@H](OCc2c[nH]c(COc3ccccc3)c2)S1: 0.0
- N#C[C@@H]1C[C@@H](OCc2c[nH]c(COc3ccccc3)c2)S1: 0.6